## Conformers of Nc1cc(C(F)(F)F)ccc1O, computed (isolated molecules, atoms numbered as in the SMILES, hydrogens last, machine-learned potential, ±0.1 kcal/mol)

| conformer | shape | relative energy (kcal/mol) |
| --- | --- | --- |
| 1 | H13-N1-C2-C3 161°; C3-C4-C5-F6 -161°; C10-C11-O12-H18 0° | 0.00 |
| 2 | H13-N1-C2-C3 -28°; C3-C4-C5-F6 -88°; C10-C11-O12-H18 0° | 0.03 |
| 3 | H13-N1-C2-C3 21°; C3-C4-C5-F6 31°; C10-C11-O12-H18 -168° | 0.31 |

18
Nc1cc(C(F)(F)F)ccc1O conformer 1, 0.00 kcal/mol
N -1.077 1.609 1.840
C -0.603 0.837 0.788
C 0.447 -0.059 0.935
C 0.856 -0.854 -0.134
C 1.961 -1.839 0.085
F 2.523 -2.233 -1.062
F 1.527 -2.949 0.704
F 2.937 -1.335 0.854
C 0.222 -0.774 -1.362
C -0.833 0.122 -1.519
C -1.238 0.915 -0.461
O -2.256 1.823 -0.549
H -1.615 2.409 1.551
H -0.393 1.831 2.542
H 0.951 -0.135 1.889
H 0.543 -1.389 -2.188
H -1.337 0.207 -2.474
H -2.613 1.812 -1.439

18
Nc1cc(C(F)(F)F)ccc1O conformer 2, 0.03 kcal/mol
N -0.235 -2.065 -1.684
C -0.225 -0.934 -0.878
C 0.768 -0.702 0.066
C 0.711 0.417 0.893
C 1.766 0.611 1.936
F 1.449 0.003 3.090
F 2.949 0.111 1.555
F 1.957 1.904 2.225
C -0.338 1.319 0.797
C -1.336 1.094 -0.146
C -1.281 -0.016 -0.970
O -2.220 -0.290 -1.925
H 0.672 -2.454 -1.875
H -0.803 -1.975 -2.510
H 1.590 -1.398 0.154
H -0.377 2.186 1.437
H -2.160 1.790 -0.243
H -2.886 0.399 -1.919

18
Nc1cc(C(F)(F)F)ccc1O conformer 3, 0.31 kcal/mol
N -2.583 0.298 -0.476
C -1.165 0.209 -0.367
C -0.500 -0.425 0.671
C 0.892 -0.433 0.704
C 1.598 -1.077 1.855
F 0.905 -2.109 2.353
F 1.789 -0.221 2.872
F 2.805 -1.537 1.509
C 1.621 0.185 -0.305
C 0.963 0.832 -1.341
C -0.425 0.857 -1.363
O -1.068 1.515 -2.355
H -3.035 0.156 0.414
H -2.947 -0.389 -1.124
H -1.065 -0.926 1.445
H 2.700 0.163 -0.281
H 1.509 1.333 -2.126
H -1.996 1.567 -2.085